Tautomeric equilibria, calculated (isolated molecules, 298.15 K, ±0.2 to 0.6 kcal/mol)

tautomer A	tautomer B	ΔH (A to B) (kcal/mol)	ΔG (A to B) (kcal/mol)
O=CCPO	OC=CPO	7.4	7.6
[C-]#[N+]CC(=O)O	[C-]#[N+]C=C(O)O	17.7	18.0
[C-]#[N+]CC(=O)OC	[C-]#[N+]C=C(O)OC	19.3	20.2
[C-]#[N+]CNC(C)=O	[C-]#[N+]CNC(=C)O	23.0	24.1
[C-]#[N+]CNC(C)=O	[C-]#[N+]CN=C(C)O	11.8	12.7
[C-]#[N+]COC(C)=O	[C-]#[N+]COC(=C)O	26.1	26.7
[C-]#[N+]C[N+](=O)[O-]	[C-]#[N+]C=[N+]([O-])O	8.2	8.5
CC(=O)CC[SiH2]CF	C=C(O)CC[SiH2]CF	13.4	13.5
CC(=O)CC[SiH2]CF	CC(O)=CC[SiH2]CF	11.2	10.6
CC(=O)CC[SiH2]c1ccc(Cl)cc1	C=C(O)CC[SiH2]c1ccc(Cl)cc1	12.7	13.3
CC(=O)CC[SiH2]c1ccc(Cl)cc1	CC(O)=CC[SiH2]c1ccc(Cl)cc1	9.6	10.0